Effects of one substituent, computed (isolated molecules, 298.15 K, ±0.6 kcal/mol):

Bond dissociation enthalpy:

substituent: molecule, product, bond dissociation enthalpy (kcal/mol)
hydroxy: OCc1ccc2ccc(O)nc2c1, OCc1[c]c2nc(O)ccc2cc1 + [H], 114.9
amino: Nc1ccc2ccc(CO)cc2n1, Nc1ccc2ccc(CO)[c]c2n1 + [H], 114.8
ethyl: CCc1ccc2ccc(CO)cc2n1, CCc1ccc2ccc(CO)[c]c2n1 + [H], 114.9
acetoxy: CC(=O)Oc1ccc2ccc(CO)cc2n1, CC(=O)Oc1ccc2ccc(CO)[c]c2n1 + [H], 115.1
acetyl: CC(=O)c1ccc2ccc(CO)cc2n1, CC(=O)c1ccc2ccc(CO)[c]c2n1 + [H], 114.9
methoxycarbonyl: COC(=O)c1ccc2ccc(CO)cc2n1, COC(=O)c1ccc2ccc(CO)[c]c2n1 + [H], 115.2
acetamido: CC(=O)Nc1ccc2ccc(CO)cc2n1, CC(=O)Nc1ccc2ccc(CO)[c]c2n1 + [H], 114.8
trifluoromethyl: OCc1ccc2ccc(C(F)(F)F)nc2c1, OCc1[c]c2nc(C(F)(F)F)ccc2cc1 + [H], 115.4

Proton affinity:

substituent: molecule, product, proton affinity (kcal/mol)
hydroxymethyl: OCc1cc(-c2ccccc2)on1, OCc1cc(-c2ccccc2)o[nH+]1, 217.8
phenyl: c1ccc(-c2cc(-c3ccccc3)on2)cc1, c1ccc(-c2cc(-c3ccccc3)o[nH+]2)cc1, 218.4
benzyl: c1ccc(Cc2cc(-c3ccccc3)on2)cc1, c1ccc(Cc2cc(-c3ccccc3)o[nH+]2)cc1, 220.4
methoxy: COc1cc(-c2ccccc2)on1, COc1cc(-c2ccccc2)o[nH+]1, 215.7
dimethylamino: CN(C)c1cc(-c2ccccc2)on1, CN(C)c1cc(-c2ccccc2)o[nH+]1, 225.8
mercapto: Sc1cc(-c2ccccc2)on1, Sc1cc(-c2ccccc2)o[nH+]1, 211.8
acetamido: CC(=O)Nc1cc(-c2ccccc2)on1, CC(=O)Nc1cc(-c2ccccc2)o[nH+]1, 221.5
nitro: O=[N+]([O-])c1cc(-c2ccccc2)on1, O=[N+]([O-])c1cc(-c2ccccc2)o[nH+]1, 198.0

formyl: N#CC(CC=O)c1ccc(F)cc1, [NH+]#CC(CC=O)c1ccc(F)cc1, 194.2
4-methylphenyl: Cc1ccc(CC(C#N)c2ccc(F)cc2)cc1, Cc1ccc(CC(C#[NH+])c2ccc(F)cc2)cc1, 195.6
ethyl: CCCC(C#N)c1ccc(F)cc1, CCCC(C#[NH+])c1ccc(F)cc1, 193.6
4-aminophenyl: N#CC(Cc1ccc(N)cc1)c1ccc(F)cc1, [NH+]#CC(Cc1ccc(N)cc1)c1ccc(F)cc1, 197.4
dimethylamino: CN(C)CC(C#N)c1ccc(F)cc1, CN(C)CC(C#[NH+])c1ccc(F)cc1, 197.8
H: CC(C#N)c1ccc(F)cc1, CC(C#[NH+])c1ccc(F)cc1, 191.7